**Deprotonation enthalpies (computed, isolated molecules, 298.15 K, ±2 kJ/mol)**

**O=P(O)(O)OC=CCF**

ion formed,atom,deprotonation enthalpy (kJ/mol)
O=P([O-])(O)OC=CCF,O,1330.7

**O=CCC=Cc1ccc(F)cc1**

ion formed,atom,deprotonation enthalpy (kJ/mol)
O=C[CH-]C=Cc1ccc(F)cc1,C,1422.8

**CC(C=O)C(F)(F)F**

ion formed,atom,deprotonation enthalpy (kJ/mol)
C[C-](C=O)C(F)(F)F,C,1444.5